# Computed conformers (isolated molecules, atoms numbered as in the SMILES, hydrogens last, ±0.1 kcal/mol)

## CP(C)c1cccc(Br)c1F

conformer	shape	ΔE (kcal/mol)
1	C1-P2-C4-C5 -129°	0.00
2	C1-P2-C4-C5 -50°	1.67

## CP(C)c1cccc(C#CC=O)c1

conformer	shape	ΔE (kcal/mol)
1	C1-P2-C4-C5 -128°	0.00
2	C1-P2-C4-C5 72°	0.11
3	C1-P2-C4-C5 -50°	0.15
4	C1-P2-C4-C5 111°	0.24
5	C1-P2-C4-C5 -49°	0.29

## CP(C)c1cccc(C(=O)CC(F)(F)F)c1

conformer	shape	ΔE (kcal/mol)
1	C1-P2-C4-C5 -127°; C7-C8-C9-O10 2°; C8-C9-C11-C12 -89°; C9-C11-C12-F13 -57°	0.00
2	C1-P2-C4-C5 51°; C7-C8-C9-O10 0°; C8-C9-C11-C12 180°; C9-C11-C12-F13 61°	0.08
3	C1-P2-C4-C5 -129°; C7-C8-C9-O10 180°; C8-C9-C11-C12 -180°; C9-C11-C12-F13 180°	0.10
4	C1-P2-C4-C5 -130°; C7-C8-C9-O10 180°; C8-C9-C11-C12 -89°; C9-C11-C12-F13 -178°	0.17
5	C1-P2-C4-C5 -53°; C7-C8-C9-O10 -2°; C8-C9-C11-C12 -88°; C9-C11-C12-F13 -178°	0.20

## CP(C)c1cccc(C(=O)O)n1

conformer	shape	ΔE (kcal/mol)
1	C1-P2-C4-C5 -130°; C7-C8-C9-O10 0°; C8-C9-O11-H22 0°; hydrogen bond O11-H···N12 1.97 Å	0.00
2	C1-P2-C4-C5 178°; C7-C8-C9-O10 0°; C8-C9-O11-H22 0°; hydrogen bond O11-H···N12 1.97 Å	0.15
3	C1-P2-C4-C5 -51°; C7-C8-C9-O10 0°; C8-C9-O11-H22 0°; hydrogen bond O11-H···N12 1.97 Å	1.99
4	C1-P2-C4-C5 -130°; C7-C8-C9-O10 0°; C8-C9-O11-H22 -180°	3.08
5	C1-P2-C4-C5 -130°; C7-C8-C9-O10 -180°; C8-C9-O11-H22 -180°	4.22

## CP(C)c1cccc(C(=O)Oc2nnn([Si](C)(C)CCO)n2)c1

conformer	shape	ΔE (kcal/mol)
1	C1-P2-C4-C5 178°; C7-C8-C9-O10 0°; C8-C9-O11-C12 -180°; C9-O11-C12-N13 -102°; N14-N15-Si16-C17 -146°; hydrogen bond O21-H···O10 2.00 Å	0.00
2	C1-P2-C4-C5 -124°; C7-C8-C9-O10 -175°; C8-C9-O11-C12 -180°; C9-O11-C12-N13 -108°; N14-N15-Si16-C17 -113°; hydrogen bond O21-H···O10 2.15 Å	0.05
3	C1-P2-C4-C5 11°; C7-C8-C9-O10 1°; C8-C9-O11-C12 178°; C9-O11-C12-N13 -93°; N14-N15-Si16-C17 -74°; hydrogen bond O21-H···N22 2.11 Å	1.06
4	C1-P2-C4-C5 -127°; C7-C8-C9-O10 -180°; C8-C9-O11-C12 179°; C9-O11-C12-N13 -96°; N14-N15-Si16-C17 -117°	2.54
5	C1-P2-C4-C5 -73°; C7-C8-C9-O10 180°; C8-C9-O11-C12 -180°; C9-O11-C12-N13 -102°; N14-N15-Si16-C17 -126°	2.60

## CP(C)c1cccc([C@H](O)[C@H]2CCCOC2)c1CO

conformer	shape	ΔE (kcal/mol)
1	C1-P2-C4-C5 91°; C7-C8-C9-O10 -126°; C8-C9-O10-H30 55°; C8-C9-C11-C12 178°; C8-C17-C18-O19 100°; C9 on C11 axial	0.00
2	C1-P2-C4-C5 0°; C7-C8-C9-O10 -140°; C8-C9-O10-H30 12°; C8-C9-C11-C12 -50°; C8-C17-C18-O19 -73°; C9 on C11 axial; hydrogen bond O10-H···O19 1.88 Å	3.58
3	C1-P2-C4-C5 2°; C7-C8-C9-O10 -150°; C8-C9-O10-H30 165°; C8-C9-C11-C12 66°; C8-C17-C18-O19 -78°; C9 on C11 equatorial; hydrogen bond O19-H···O10 1.98 Å	3.91
4	C1-P2-C4-C5 3°; C7-C8-C9-O10 -132°; C8-C9-O10-H30 176°; C8-C9-C11-C12 176°; C8-C17-C18-O19 -85°; hydrogen bond O19-H···O10 1.98 Å	4.32
5	C1-P2-C4-C5 -14°; C7-C8-C9-O10 -122°; C8-C9-O10-H30 174°; C8-C9-C11-C12 177°; C8-C17-C18-O19 102°	5.46